Enthalpies of homolysis, computed (isolated molecules, 298.15 K, some bonds left out, from a machine-learned potential, ±0.4 kcal/mol):

Fc1nc(S)cs1:

bond: radicals formed; enthalpy of homolysis (kcal/mol)
C-H: Fc1nc(S)[c]s1 + [H]; 119.6
C-S: Fc1n[c]cs1 + [SH]; 89.5
S-H: Fc1nc([S])cs1 + [H]; 79.7

CCOCF:

C-F: [CH2]OCC + [F]; 115.9
C-H: [CH2]COCF + [H]; 102.7
C-H: CCO[CH]F + [H]; 99.0
C-H: C[CH]OCF + [H]; 96.6
C-O: CC[O] + [CH2]F; 94.3
C-C: [CH3] + [CH2]OCF; 89.3
C-O: [CH2]C + [O]CF; 84.4

COC1COC(C2CC2)C1:

C-H: COC1COC(C2[CH]C2)C1 + [H]; 109.2
C-H: COC1COC([C]2CC2)C1 + [H]; 107.9
C-H: COC1[CH]C(C2CC2)OC1 + [H]; 99.9
C-H: CO[C]1COC(C2CC2)C1 + [H]; 95.9
C-C: COC1C[CH]OC1 + [CH]1CC1; 95.8
C-H: [CH2]OC1COC(C2CC2)C1 + [H]; 95.6
C-H: COC1CO[C](C2CC2)C1 + [H]; 92.6
C-H: COC1[CH]OC(C2CC2)C1 + [H]; 92.5
C-O: C[O] + [CH]1COC(C2CC2)C1; 85.1
C-O: [CH3] + [O]C1COC(C2CC2)C1; 83.5